Isomers (calculated, isolated molecules, 298.15 K):

C7H15NOS (±0.02 eV):

isomer,ΔH relative to the lowest isomer listed (eV)
CC[C@H]1SCNC[C@@H]1CO,0.000
CS[C@H](C)[C@H]1CCOCN1,0.138
CC[C@H]1CN[C@H](SC)OC1,0.167
CN[C@]1(OC)CCC[C@@H]1S,0.212
OCN1CCCCCSC1,0.363
CS[C@]1(C)C[C@H](O)[C@@H]1CN,0.407
CCO[C@H]1S[C@@H](NC)[C@@H]1C,0.578
CS[C@H]1C[C@@H]1[C@H](O)N(C)C,1.062

C8H9ClO2 (±0.009 eV):

isomer,ΔH relative to the lowest isomer listed (eV)
O=C(O)C/C=C/C=C/C=C\Cl,0.000
O=C(O)C/C=C/C=C/C=C/Cl,0.023
O=C(O)C/C=C/C=C\C=C/Cl,0.072
O=C(O)C/C=C/C=C\C=C\Cl,0.084

C4H6ClF2N (±0.008 eV):

isomer,ΔH relative to the lowest isomer listed (eV)
FC(F)[C@H]1N[C@@H]1CCl,0.000
FC(F)[C@H]1N[C@H]1CCl,0.054